## Deprotonation enthalpies (computed, isolated molecules, 298.15 K, machine-learned potential, ±0.02 eV)

### C=CC=C=CCCN

{"ion_formed": "C=CC=C=CCC[NH-]", "atom": "N", "deprotonation_enthalpy_ev": 16.850}

### CC(=O)CC=C=CO

{"ion_formed": "CC(=O)CC=C=C[O-]", "atom": "O", "deprotonation_enthalpy_ev": 15.013}
{"ion_formed": "CC(=O)[CH-]C=C=CO", "atom": "C", "deprotonation_enthalpy_ev": 15.033}
{"ion_formed": "[CH2-]C(=O)CC=C=CO", "atom": "C", "deprotonation_enthalpy_ev": 15.291}